Reaction enthalpies from bond strengths, computed (isolated molecules, 298.15 K, bond dissociation enthalpies in kJ/mol, ±2 kJ/mol)

NC(=S)COC(F)(F)F + hydrogen fluoride (F) → NF + FC(F)(F)OCC=S; broken N-C in NC(=S)COC(F)(F)F 420.4, F-H in hydrogen fluoride (F) 570.3; formed N-F in NF 291.8, C-H in FC(F)(F)OCC=S 381.8; ΔH 990.7 - 673.6 = 317.1 kJ/mol

NC(=S)C[N+](=O)[O-] + methane (C) → methylamine (CN) + O=[N+]([O-])CC=S; broken N-C in NC(=S)C[N+](=O)[O-] 422.3, C-H in methane (C) 438.0; formed N-C in methylamine (CN) 352.4, C-H in O=[N+]([O-])CC=S 387.6; ΔH 860.3 - 740.0 = 120.3 kJ/mol